A distorted molecule: computed positions (Å) and forces (eV/Å, ±0.009); atoms in the order of the SMILES, hydrogens last

C=C[C@H](O/C=C\CC(C)=O)OC(C)=O:

Energy above the relaxed shape: 1.923 eV

atom	x (Å)	y (Å)	z (Å)	Fx (eV/Å)	Fy (eV/Å)	Fz (eV/Å)
C1	1.550	-2.661	-1.389	1.788	-0.095	-0.676
C2	1.312	-2.389	-0.109	1.300	-2.000	-0.546
C3	0.123	-1.697	0.367	-1.627	0.075	2.644
O4	-0.530	-1.005	-0.602	1.366	1.063	-2.117
C5	-1.796	-0.531	-0.465	0.101	-7.367	4.552
C6	-2.240	0.536	-0.927	-1.209	5.300	-2.499
C7	-1.330	1.463	-1.667	1.182	-1.531	0.707
C8	-0.196	1.967	-0.813	1.794	0.675	1.891
C9	1.192	2.067	-1.515	-0.828	-0.033	-0.529
O10	-0.292	2.328	0.374	-0.285	-0.818	-2.407
O11	0.642	-0.753	1.364	1.019	0.167	-1.195
C12	-0.110	-0.373	2.356	-7.268	-5.494	0.826
C13	0.408	0.661	3.149	-0.617	2.796	3.926
O14	-1.248	-1.015	2.623	4.852	3.036	-1.219
H15	2.511	-3.210	-1.704	-1.839	0.800	0.553
H16	0.939	-2.206	-2.148	-0.094	-0.146	-0.306
H17	1.978	-2.926	0.594	-0.752	0.889	0.047
H18	-0.598	-2.347	0.931	0.657	0.382	-0.447
H19	-2.382	-1.283	0.147	0.245	1.241	-0.751
H20	-3.247	0.861	-0.801	-0.486	-0.297	0.246
H21	-0.883	0.926	-2.496	0.118	-0.004	-0.252
H22	-1.804	2.295	-2.063	-1.133	1.595	-0.700
H23	1.012	2.675	-2.438	0.230	-0.652	0.441
H24	1.819	2.701	-0.865	0.086	-0.891	-0.281
H25	1.602	1.030	-1.837	-0.592	1.839	0.809
H26	-0.199	0.899	4.149	1.112	-0.882	-2.450
H27	1.412	0.456	3.436	0.875	-0.232	0.173
H28	0.435	1.569	2.581	0.004	0.586	-0.441